## Computed conformers of NCSC(=O)Cc1ccncc1 (isolated molecules, atoms numbered as in the SMILES, hydrogens last, ±0.4 kJ/mol)

conformer: shape, relative energy (kJ/mol)
1: H13-N1-C2-S3 64°; N1-C2-S3-C4 -68°; C2-S3-C4-O5 -3°; S3-C4-C6-C7 -96°; C4-C6-C7-C8 106°, 0.00
2: H13-N1-C2-S3 -57°; N1-C2-S3-C4 -70°; C2-S3-C4-O5 2°; S3-C4-C6-C7 99°; C4-C6-C7-C8 69°, 0.79
3: H13-N1-C2-S3 -64°; N1-C2-S3-C4 70°; C2-S3-C4-O5 -2°; S3-C4-C6-C7 -95°; C4-C6-C7-C8 106°, 0.85